Computed positions (Å) and forces (eV/Å, ±0.009), one bond to hydrogen stretched or pressed. Atoms in the order of the SMILES, hydrogens last

| molecule | bond | relaxed length (Å) | length (Å) | force on H, away from its neighbour (eV/Å) | energy above the relaxed shape (eV) |
| --- | --- | --- | --- | --- | --- |
| COC(=O)C[C@H](O)OC | C6–H15 | 1.094 | 1.312 | -3.747 | 0.504 |
| Cc1ccc(C2CCC2)cc1 | C4–H16 | 1.083 | 0.953 | 6.569 | 0.374 |

COC(=O)C[C@H](O)OC:

C1: at (-2.834, 0.543, -0.020); force (-0.009, 0.031, -0.006)
O2: at (-1.443, 0.820, 0.185); force (0.008, 0.000, -0.006)
C3: at (-0.895, 0.174, 1.240); force (-0.054, -0.031, 0.011)
O4: at (-1.532, -0.530, 1.974); force (0.034, 0.027, -0.022)
C5: at (0.574, 0.478, 1.375); force (0.228, -0.009, 0.020)
C6: at (1.353, 0.248, 0.086); force (3.008, 0.126, 0.467)
O7: at (1.095, 1.205, -0.898); force (0.283, -0.134, 0.131)
O8: at (1.040, -1.052, -0.330); force (0.268, 0.300, 0.104)
C9: at (1.831, -1.482, -1.424); force (0.020, -0.032, -0.062)
H10: at (-3.413, 0.889, 0.831); force (0.000, -0.002, 0.003)
H11: at (-3.110, 1.084, -0.918); force (-0.004, 0.004, 0.003)
H12: at (-2.987, -0.524, -0.149); force (-0.005, -0.029, -0.007)
H13: at (0.962, -0.164, 2.161); force (-0.015, 0.021, -0.024)
H14: at (0.694, 1.520, 1.670); force (0.001, -0.010, -0.001)
H15: at (2.640, 0.342, 0.323); force (-3.675, -0.249, -0.687)
H16: at (0.136, 1.283, -0.965); force (-0.035, -0.031, 0.039)
H17: at (1.534, -2.502, -1.645); force (-0.019, -0.004, 0.007)
H18: at (1.671, -0.852, -2.297); force (0.003, 0.001, 0.004)
H19: at (2.893, -1.463, -1.160); force (-0.037, 0.020, 0.024)

Cc1ccc(C2CCC2)cc1:

C1: at (-2.560, -2.557, 2.033); force (-0.038, 0.023, -0.028)
C2: at (-1.561, -1.725, 1.280); force (-0.020, 0.000, 0.006)
C3: at (-0.309, -2.233, 0.944); force (-0.082, 0.076, -0.002)
C4: at (0.624, -1.450, 0.271); force (-5.650, 2.463, 1.474)
C5: at (0.336, -0.135, -0.090); force (-0.119, 0.004, 0.052)
C6: at (1.343, 0.699, -0.817); force (0.013, -0.021, 0.004)
C7: at (1.734, 2.099, -0.276); force (-0.015, -0.006, -0.020)
C8: at (1.876, 2.573, -1.738); force (0.021, -0.004, 0.015)
C9: at (0.962, 1.399, -2.147); force (0.015, -0.013, -0.015)
C10: at (-0.920, 0.372, 0.245); force (-0.012, 0.056, -0.019)
C11: at (-1.852, -0.409, 0.917); force (0.023, -0.053, 0.007)
H12: at (-3.580, -2.269, 1.781); force (0.022, -0.008, 0.006)
H13: at (-2.440, -3.615, 1.807); force (0.005, -0.012, -0.003)
H14: at (-2.439, -2.433, 3.109); force (0.004, 0.003, 0.028)
H15: at (-0.060, -3.254, 1.206); force (0.003, 0.002, 0.002)
H16: at (1.474, -1.819, 0.049); force (5.860, -2.543, -1.531)
H17: at (2.252, 0.114, -0.974); force (0.000, 0.009, 0.000)
H18: at (0.879, 2.571, 0.208); force (0.008, -0.004, -0.001)
H19: at (2.597, 2.162, 0.383); force (0.010, 0.003, 0.002)
H20: at (1.554, 3.582, -1.983); force (-0.005, 0.001, 0.004)
H21: at (2.893, 2.424, -2.100); force (-0.020, 0.003, -0.001)
H22: at (-0.086, 1.696, -2.134); force (-0.011, 0.002, 0.002)
H23: at (1.171, 0.869, -3.075); force (0.003, 0.006, 0.008)
H24: at (-1.180, 1.387, -0.025); force (-0.008, 0.002, 0.005)
H25: at (-2.821, 0.006, 1.159); force (-0.010, 0.009, 0.004)